## Conformers, computed (gas phase, atoms numbered as in the SMILES, hydrogens last, ±0.004 eV)

### CC[P@](C)c1cc([C@@H](O)c2cnc(/C=N\O)c(S)n2)cs1

conformer: shape | ΔE (eV)
1: C1-C2-P3-C4 172°; C2-P3-C5-C6 -107°; C6-C7-C8-O9 -54°; C7-C8-O9-H32 -46°; C7-C8-C10-C11 -108°; hydrogen bond O16-H···N12 1.75 Å | 0.000
2: C1-C2-P3-C4 170°; C2-P3-C5-C6 -122°; C6-C7-C8-O9 -56°; C7-C8-O9-H32 141°; C7-C8-C10-C11 43°; hydrogen bond O9-H···N19 2.02 Å; hydrogen bond O16-H···N12 1.76 Å | 0.000
3: C1-C2-P3-C4 171°; C2-P3-C5-C6 -122°; C6-C7-C8-O9 -57°; C7-C8-O9-H32 118°; C7-C8-C10-C11 62°; hydrogen bond O9-H···N19 1.99 Å; hydrogen bond O16-H···N12 1.76 Å | 0.011

### CC[P@](C)c1cc(/C=N/O)c([N+](=O)[O-])cc1N

1: C1-C2-P3-C4 -75°; C2-P3-C5-C6 99°; C6-C7-C8-N9 23°; C8-N9-O10-H28 -177°; C7-C11-N12-O13 -153° | 0.000
2: C1-C2-P3-C4 174°; C2-P3-C5-C6 70°; C6-C7-C8-N9 22°; C8-N9-O10-H28 -177°; C7-C11-N12-O13 28° | 0.000
3: C1-C2-P3-C4 173°; C2-P3-C5-C6 66°; C6-C7-C8-N9 -22°; C8-N9-O10-H28 177°; C7-C11-N12-O13 -30° | 0.001
4: C1-C2-P3-C4 170°; C2-P3-C5-C6 42°; C6-C7-C8-N9 20°; C8-N9-O10-H28 -177°; C7-C11-N12-O13 -149° | 0.008
5: C1-C2-P3-C4 -75°; C2-P3-C5-C6 1°; C6-C7-C8-N9 19°; C8-N9-O10-H28 -178°; C7-C11-N12-O13 31° | 0.013

### CC[P@](C)c1cc(/C=N\O)c([N+](=O)[O-])cc1N

1: C1-C2-P3-C4 51°; C2-P3-C5-C6 102°; C6-C7-C8-N9 -44°; C8-N9-O10-H28 -175°; C7-C11-N12-O13 160° | 0.000
2: C1-C2-P3-C4 168°; C2-P3-C5-C6 39°; C6-C7-C8-N9 -40°; C8-N9-O10-H28 -175°; C7-C11-N12-O13 156° | 0.006
3: C1-C2-P3-C4 54°; C2-P3-C5-C6 103°; C6-C7-C8-N9 129°; C8-N9-O10-H28 178°; C7-C11-N12-O13 146° | 0.029
4: C1-C2-P3-C4 -72°; C2-P3-C5-C6 65°; C6-C7-C8-N9 38°; C8-N9-O10-H28 175°; C7-C11-N12-O13 -154° | 0.032
5: C1-C2-P3-C4 172°; C2-P3-C5-C6 50°; C6-C7-C8-N9 -128°; C8-N9-O10-H28 -177°; C7-C11-N12-O13 -146° | 0.036

### CC[P@](C)c1cc(Cl)cc(OC(=O)c2nn[nH]n2)c1S(N)(=O)=O

1: C1-C2-P3-C4 173°; C2-P3-C5-C6 19°; C9-C10-O11-C12 -119°; C10-O11-C12-O13 6°; O11-C12-C14-N15 -179°; hydrogen bond N21-H···O13 2.25 Å | 0.000
2: C1-C2-P3-C4 -82°; C2-P3-C5-C6 18°; C9-C10-O11-C12 -119°; C10-O11-C12-O13 6°; O11-C12-C14-N15 -179°; hydrogen bond N21-H···O13 2.24 Å | 0.020
3: C1-C2-P3-C4 -82°; C2-P3-C5-C6 17°; C9-C10-O11-C12 -119°; C10-O11-C12-O13 6°; O11-C12-C14-N15 -6°; hydrogen bond N21-H···O13 2.23 Å | 0.022
4: C1-C2-P3-C4 69°; C2-P3-C5-C6 110°; C9-C10-O11-C12 -80°; C10-O11-C12-O13 16°; O11-C12-C14-N15 -166° | 0.142
5: C1-C2-P3-C4 64°; C2-P3-C5-C6 89°; C9-C10-O11-C12 -105°; C10-O11-C12-O13 7°; O11-C12-C14-N15 -4° | 0.196

### CC[P@](C)c1cc(Oc2cnnnc2C(=O)OC)cnn1

1: C1-C2-P3-C4 175°; C2-P3-C5-C6 -168°; C6-C7-O8-C9 -33°; C7-O8-C9-C10 142°; N13-C14-C15-O16 -51° | 0.000
2: C1-C2-P3-C4 46°; C2-P3-C5-C6 -67°; C6-C7-O8-C9 29°; C7-O8-C9-C10 -128°; N13-C14-C15-O16 -144° | 0.029
3: C1-C2-P3-C4 -73°; C2-P3-C5-C6 -157°; C6-C7-O8-C9 -33°; C7-O8-C9-C10 142°; N13-C14-C15-O16 -51° | 0.031
4: C1-C2-P3-C4 171°; C2-P3-C5-C6 -139°; C6-C7-O8-C9 -145°; C7-O8-C9-C10 -145°; N13-C14-C15-O16 -128° | 0.037
5: C1-C2-P3-C4 -74°; C2-P3-C5-C6 -63°; C6-C7-O8-C9 -145°; C7-O8-C9-C10 -144°; N13-C14-C15-O16 -129° | 0.067

### CC[P@](C)c1cc(SCc2ccc3[nH]c(C)cc3c2)c[nH]1

1: C1-C2-P3-C4 171°; C2-P3-C5-C6 60°; C6-C7-S8-C9 -82°; C7-S8-C9-C10 -53°; S8-C9-C10-C11 -72° | 0.000
2: C1-C2-P3-C4 171°; C2-P3-C5-C6 61°; C6-C7-S8-C9 -81°; C7-S8-C9-C10 -55°; S8-C9-C10-C11 -74° | 0.001
3: C1-C2-P3-C4 170°; C2-P3-C5-C6 59°; C6-C7-S8-C9 -85°; C7-S8-C9-C10 -51°; S8-C9-C10-C11 -71° | 0.001
4: C1-C2-P3-C4 -74°; C2-P3-C5-C6 71°; C6-C7-S8-C9 -78°; C7-S8-C9-C10 -48°; S8-C9-C10-C11 -74° | 0.056
5: C1-C2-P3-C4 172°; C2-P3-C5-C6 -130°; C6-C7-S8-C9 -80°; C7-S8-C9-C10 -51°; S8-C9-C10-C11 -77° | 0.057